**Tautomers, calculated (isolated molecules, 298.15 K, from a machine-learned potential, ±2 kJ/mol)**

tautomer A	tautomer B	ΔH (A to B) (kJ/mol)	ΔG (A to B) (kJ/mol)
CSCN=C(O)OCC(C)(C)C	CSCNC(=O)OCC(C)(C)C	-76	-78
CN(CF)C(O)=CC#N	CN(CF)C(=O)CC#N	-54	-55
O=C(C=[N+]([O-])O)OCC(F)(F)F	O=C(C[N+](=O)[O-])OCC(F)(F)F	-40	-42
O=[N+]([O-])C=C(O)OCC(F)(F)F	O=C(C[N+](=O)[O-])OCC(F)(F)F	-44	-50
[O-][N+](O)=C=C(O)OCC(F)(F)F	O=C(C[N+](=O)[O-])OCC(F)(F)F	-245	-244
O=C1C=NC=C(F)C1	Oc1cncc(F)c1	-85	-81
CC(=O)Oc1cccc(C(O)=CC(F)(F)F)c1	CC(=O)Oc1cccc(C(=O)CC(F)(F)F)c1	-36	-35
C=C(O)Oc1cccc(C(O)=CC(F)(F)F)c1	CC(=O)Oc1cccc(C(=O)CC(F)(F)F)c1	-139	-141
C=C(O)Oc1cccc(C(=O)CC(F)(F)F)c1	CC(=O)Oc1cccc(C(=O)CC(F)(F)F)c1	-105	-107
FC(F)(F)Oc1cc[nH]c(=S)c1	FC(F)(F)Oc1ccnc(S)c1	-6	-8
C#CC1C=C(O)N(c2ccccc2)CC1	C#CC1CCN(c2ccccc2)C(=O)C1	-83	-83